Electron affinities of radicals, calculated (isolated molecules, 298.15 K, machine-learned potential, ±0.02 eV)

radical: anion | electron affinity (eV)
C=Cc1cccc(OCC[NH])c1: C=Cc1cccc(OCC[NH-])c1 | 1.094
[CH2]C(=O)OCC(C)CC(F)(F)F: [CH2-]C(=O)OCC(C)CC(F)(F)F | 2.051
CCC[N]C(=O)c1cccc(C#N)c1: CCC[N-]C(=O)c1cccc(C#N)c1 | 3.331